Calculated bonds broken and formed (isolated molecules, 298.15 K, bond dissociation enthalpies in kJ/mol, ±3 kJ/mol)

CC(=O)Oc1ccc(C(N)=O)cc1CO + C -> CC(C)=O + NC(=O)c1ccc(O)c(CO)c1
Broken: C-O in CC(=O)Oc1ccc(C(N)=O)cc1CO 319.4, C-H in C 438.0
Formed: C-C in CC(C)=O 352.2, O-H in NC(=O)c1ccc(O)c(CO)c1 374.1
ΔH = 757.4 - 726.3 = 31.1 kJ/mol